Bond dissociation enthalpy by substituent, calculated (gas phase, 298.15 K, from a machine-learned potential, ±3 kJ/mol)

| substituent | molecule | product | bond dissociation enthalpy (kJ/mol) |
| --- | --- | --- | --- |
| methoxycarbonyl | COC(=O)C(NC(=O)c1ccccc1)OC | COC(=O)C(NC(=O)c1[c]cccc1)OC + [H] | 464 |
| acetamido | COC(NC(C)=O)NC(=O)c1ccccc1 | COC(NC(C)=O)NC(=O)c1[c]cccc1 + [H] | 468 |
| acetoxy | COC(NC(=O)c1ccccc1)OC(C)=O | COC(NC(=O)c1[c]cccc1)OC(C)=O + [H] | 467 |
| trifluoromethyl | COC(NC(=O)c1ccccc1)C(F)(F)F | COC(NC(=O)c1[c]cccc1)C(F)(F)F + [H] | 463 |
| methylthio | COC(NC(=O)c1ccccc1)SC | COC(NC(=O)c1[c]cccc1)SC + [H] | 463 |
| cyano | COC(C#N)NC(=O)c1ccccc1 | COC(C#N)NC(=O)c1[c]cccc1 + [H] | 463 |
| carboxy | COC(NC(=O)c1ccccc1)C(=O)O | COC(NC(=O)c1[c]cccc1)C(=O)O + [H] | 466 |
| methylsulfonyl | COC(NC(=O)c1ccccc1)S(C)(=O)=O | COC(NC(=O)c1[c]cccc1)S(C)(=O)=O + [H] | 461 |
| dimethylamino | COC(NC(=O)c1ccccc1)N(C)C | COC(NC(=O)c1[c]cccc1)N(C)C + [H] | 464 |
| methyl | COC(C)NC(=O)c1ccccc1 | COC(C)NC(=O)c1[c]cccc1 + [H] | 463 |
| formyl | COC(C=O)NC(=O)c1ccccc1 | COC(C=O)NC(=O)c1[c]cccc1 + [H] | 465 |
| amino | COC(N)NC(=O)c1ccccc1 | COC(N)NC(=O)c1[c]cccc1 + [H] | 465 |
| carbamoyl | COC(NC(=O)c1ccccc1)C(N)=O | COC(NC(=O)c1[c]cccc1)C(N)=O + [H] | 466 |
| methoxy | COC(NC(=O)c1ccccc1)OC | COC(NC(=O)c1[c]cccc1)OC + [H] | 464 |
| ethynyl | C#CC(NC(=O)c1ccccc1)OC | C#CC(NC(=O)c1[c]cccc1)OC + [H] | 464 |
| bromo | COC(Br)NC(=O)c1ccccc1 | COC(Br)NC(=O)c1[c]cccc1 + [H] | 473 |
| tert-butyl | COC(NC(=O)c1ccccc1)C(C)(C)C | COC(NC(=O)c1[c]cccc1)C(C)(C)C + [H] | 463 |
| mercapto | COC(S)NC(=O)c1ccccc1 | COC(S)NC(=O)c1[c]cccc1 + [H] | 474 |
| ethyl | CCC(NC(=O)c1ccccc1)OC | CCC(NC(=O)c1[c]cccc1)OC + [H] | 463 |
| phenyl | COC(NC(=O)c1ccccc1)c1ccccc1 | COC(NC(=O)c1[c]cccc1)c1ccccc1 + [H] | 464 |
| chloro | COC(Cl)NC(=O)c1ccccc1 | COC(Cl)NC(=O)c1[c]cccc1 + [H] | 464 |
| acetyl | COC(NC(=O)c1ccccc1)C(C)=O | COC(NC(=O)c1[c]cccc1)C(C)=O + [H] | 465 |
| hydroxymethyl | COC(CO)NC(=O)c1ccccc1 | COC(CO)NC(=O)c1[c]cccc1 + [H] | 464 |
| vinyl | C=CC(NC(=O)c1ccccc1)OC | C=CC(NC(=O)c1[c]cccc1)OC + [H] | 464 |
| nitro | COC(NC(=O)c1ccccc1)[N+](=O)[O-] | COC(NC(=O)c1[c]cccc1)[N+](=O)[O-] + [H] | 467 |
| cyclopropyl | COC(NC(=O)c1ccccc1)C1CC1 | COC(NC(=O)c1[c]cccc1)C1CC1 + [H] | 463 |
| hydroxy | COC(O)NC(=O)c1ccccc1 | COC(O)NC(=O)c1[c]cccc1 + [H] | 466 |
| isopropyl | COC(NC(=O)c1ccccc1)C(C)C | COC(NC(=O)c1[c]cccc1)C(C)C + [H] | 463 |
| H | COCNC(=O)c1ccccc1 | COCNC(=O)c1[c]cccc1 + [H] | 463 |
| aminomethyl | COC(CN)NC(=O)c1ccccc1 | COC(CN)NC(=O)c1[c]cccc1 + [H] | 473 |
| fluoro | COC(F)NC(=O)c1ccccc1 | COC(F)NC(=O)c1[c]cccc1 + [H] | 464 |

| substituent | molecule | product | bond dissociation enthalpy (kJ/mol) |
| --- | --- | --- | --- |
| methoxy | COc1ccc(-c2cc(OC)n[nH]2)cc1 | COC1=N[N]C(c2ccc(OC)cc2)=C1 + [H] | 391 |
| ethynyl | C#Cc1cc(-c2ccc(OC)cc2)[nH]n1 | C#CC1=N[N]C(c2ccc(OC)cc2)=C1 + [H] | 402 |
| nitro | COc1ccc(-c2cc([N+](=O)[O-])n[nH]2)cc1 | COc1ccc(C2=CC([N+](=O)[O-])=N[N]2)cc1 + [H] | 417 |
| H | COc1ccc(-c2ccn[nH]2)cc1 | COc1ccc(C2=CC=N[N]2)cc1 + [H] | 412 |
| amino | COc1ccc(-c2cc(N)n[nH]2)cc1 | COc1ccc(C2=CC(N)=N[N]2)cc1 + [H] | 373 |
| trifluoromethyl | COc1ccc(-c2cc(C(F)(F)F)n[nH]2)cc1 | COc1ccc(C2=CC(C(F)(F)F)=N[N]2)cc1 + [H] | 414 |